**Conformers, computed (gas phase, atoms numbered as in the SMILES, hydrogens last, machine-learned potential, ±0.1 kcal/mol)**

**COC(=O)CNS(=O)(=O)c1cccc(C=O)c1**

conformer  shape                                                                                      relative energy (kcal/mol)
1          C1-O2-C3-O4 -1°; O2-C3-C5-N6 -161°; C3-C5-N6-S7 90°; C5-N6-S7-O8 54°; N6-S7-C10-C11 94°    0.00
2          C1-O2-C3-O4 3°; O2-C3-C5-N6 28°; C3-C5-N6-S7 84°; C5-N6-S7-O8 50°; N6-S7-C10-C11 90°       1.06
3          C1-O2-C3-O4 2°; O2-C3-C5-N6 32°; C3-C5-N6-S7 87°; C5-N6-S7-O8 -172°; N6-S7-C10-C11 108°    1.51
4          C1-O2-C3-O4 -1°; O2-C3-C5-N6 171°; C3-C5-N6-S7 153°; C5-N6-S7-O8 -158°; N6-S7-C10-C11 74°  2.01
5          C1-O2-C3-O4 0°; O2-C3-C5-N6 161°; C3-C5-N6-S7 -84°; C5-N6-S7-O8 24°; N6-S7-C10-C11 110°    2.36

**COC(=O)CNS(=O)(=O)c1cccc(CN)c1**

conformer  shape                                                                                       relative energy (kcal/mol)
1          C1-O2-C3-O4 -1°; O2-C3-C5-N6 -161°; C3-C5-N6-S7 91°; C5-N6-S7-O8 55°; N6-S7-C10-C11 92°     0.00
2          C1-O2-C3-O4 1°; O2-C3-C5-N6 -171°; C3-C5-N6-S7 -152°; C5-N6-S7-O8 28°; N6-S7-C10-C11 113°   1.95
3          C1-O2-C3-O4 1°; O2-C3-C5-N6 -170°; C3-C5-N6-S7 -155°; C5-N6-S7-O8 159°; N6-S7-C10-C11 -76°  2.19
4          C1-O2-C3-O4 -6°; O2-C3-C5-N6 -29°; C3-C5-N6-S7 -70°; C5-N6-S7-O8 159°; N6-S7-C10-C11 105°   2.42
5          C1-O2-C3-O4 1°; O2-C3-C5-N6 159°; C3-C5-N6-S7 -83°; C5-N6-S7-O8 28°; N6-S7-C10-C11 -69°     2.48

**COC(=O)CNS(=O)(=O)c1cccc(Cl)c1**

conformer  shape                                                                                      relative energy (kcal/mol)
1          C1-O2-C3-O4 -1°; O2-C3-C5-N6 172°; C3-C5-N6-S7 153°; C5-N6-S7-O8 -25°; N6-S7-C10-C11 79°   0.00
2          C1-O2-C3-O4 1°; O2-C3-C5-N6 158°; C3-C5-N6-S7 -81°; C5-N6-S7-O8 157°; N6-S7-C10-C11 -76°   0.39
3          C1-O2-C3-O4 -5°; O2-C3-C5-N6 -29°; C3-C5-N6-S7 -70°; C5-N6-S7-O8 159°; N6-S7-C10-C11 105°  0.96

**COC(=O)CNS(=O)(=O)c1ccccc1**

conformer  shape                                                                                       relative energy (kcal/mol)
1          C1-O2-C3-O4 -2°; O2-C3-C5-N6 -160°; C3-C5-N6-S7 91°; C5-N6-S7-O8 54°; N6-S7-C10-C11 92°     0.00
2          C1-O2-C3-O4 1°; O2-C3-C5-N6 162°; C3-C5-N6-S7 -91°; C5-N6-S7-O8 -54°; N6-S7-C10-C11 86°     0.00
3          C1-O2-C3-O4 -1°; O2-C3-C5-N6 170°; C3-C5-N6-S7 153°; C5-N6-S7-O8 -27°; N6-S7-C10-C11 -104°  1.83
4          C1-O2-C3-O4 6°; O2-C3-C5-N6 31°; C3-C5-N6-S7 70°; C5-N6-S7-O8 -28°; N6-S7-C10-C11 76°       2.65

**COC(=O)c1cccc(S(=O)(=O)NCC(N)=O)c1**

conformer  shape                                                                                              relative energy (kcal/mol)
1          C1-O2-C3-O4 0°; O2-C3-C5-C6 17°; C8-C9-S10-O11 -152°; C9-S10-N13-C14 61°; S10-N13-C14-C15 -94°     0.00
2          C1-O2-C3-O4 -2°; O2-C3-C5-C6 176°; C8-C9-S10-O11 163°; C9-S10-N13-C14 -60°; S10-N13-C14-C15 94°    0.77
3          C1-O2-C3-O4 1°; O2-C3-C5-C6 -179°; C8-C9-S10-O11 -18°; C9-S10-N13-C14 -64°; S10-N13-C14-C15 -144°  1.68
4          C1-O2-C3-O4 0°; O2-C3-C5-C6 2°; C8-C9-S10-O11 148°; C9-S10-N13-C14 62°; S10-N13-C14-C15 -96°       1.76

**COC(=O)c1cccc(S(=O)(=O)NCCl)c1**

conformer  shape                                                                                            relative energy (kcal/mol)
1          C1-O2-C3-O4 0°; O2-C3-C5-C6 179°; C8-C9-S10-O11 150°; C9-S10-N13-C14 74°; S10-N13-C14-Cl15 -84°  0.00
2          C1-O2-C3-O4 0°; O2-C3-C5-C6 -2°; C8-C9-S10-O11 145°; C9-S10-N13-C14 74°; S10-N13-C14-Cl15 -83°   0.17
3          C1-O2-C3-O4 0°; O2-C3-C5-C6 1°; C8-C9-S10-O11 163°; C9-S10-N13-C14 -72°; S10-N13-C14-Cl15 86°    0.35
4          C1-O2-C3-O4 1°; O2-C3-C5-C6 179°; C8-C9-S10-O11 -35°; C9-S10-N13-C14 96°; S10-N13-C14-Cl15 85°   2.58